# Bonds broken and formed (computed, isolated molecules, 298.15 K, bond dissociation enthalpies in kJ/mol, from a machine-learned potential, ±2 kJ/mol)

CN(C)CSCC(=O)O + chloromethane (CCl) → COC(=O)CSCN(C)C + hydrogen chloride (Cl): ΔH 17.8 kJ/mol
  broken: O-H in CN(C)CSCC(=O)O 453.3, C-Cl in chloromethane (CCl) 349.7
  formed: O-C in COC(=O)CSCN(C)C 354.1, H-Cl in hydrogen chloride (Cl) 431.1

CP(C)C(O)CC=O + chloromethane (CCl) → CCC(O)P(C)C + O=CCl: ΔH -11.2 kJ/mol
  broken: C-C in CP(C)C(O)CC=O 354.7, C-Cl in chloromethane (CCl) 349.7
  formed: C-C in CCC(O)P(C)C 368.5, C-Cl in O=CCl 347.1